**Tautomeric equilibria, calculated (gas phase, 298.15 K, from a machine-learned potential, ±2 kJ/mol)**

tautomer A,tautomer B,ΔH (A to B) (kJ/mol),ΔG (A to B) (kJ/mol)
C=Cc1cccc(C(=O)CF)c1,C=Cc1cccc(C(O)=CF)c1,33.9,35.2